Enthalpies of homolysis of CC(C)CC=Cc1cccc(Cl)c1, computed (isolated molecules, 298.15 K, from a machine-learned potential, ±0.6 kcal/mol):

| bond | radicals formed | enthalpy of homolysis (kcal/mol) |
| --- | --- | --- |
| C-C | [CH3] + C[CH]CC=Cc1cccc(Cl)c1 | 88.9 |
| C-C | C[CH]C + [CH2]C=Cc1cccc(Cl)c1 | 69.2 |
| C-C | [CH2]C(C)C + [CH]=Cc1cccc(Cl)c1 | 101.7 |
| C-C | [CH]=CCC(C)C + Clc1c[c]ccc1 | 117.1 |
| C-Cl | CC(C)CC=Cc1c[c]ccc1 + [Cl] | 96.9 |
| C-H | [CH2]C(C)CC=Cc1cccc(Cl)c1 + [H] | 101.7 |
| C-H | C[C](C)CC=Cc1cccc(Cl)c1 + [H] | 97.2 |
| C-H | CC(C)[CH]C=Cc1cccc(Cl)c1 + [H] | 80.7 |
| C-H | CC(C)C[C]=Cc1cccc(Cl)c1 + [H] | 107.7 |
| C-H | CC(C)CC=[C]c1cccc(Cl)c1 + [H] | 104.1 |
| C-H | CC(C)CC=Cc1[c]ccc(Cl)c1 + [H] | 112.7 |
| C-H | CC(C)CC=Cc1c[c]cc(Cl)c1 + [H] | 112.8 |
| C-H | CC(C)CC=Cc1cc[c]c(Cl)c1 + [H] | 114.8 |
| C-H | CC(C)CC=Cc1[c]c(Cl)ccc1 + [H] | 113.7 |